## Calculated reaction enthalpies from bond strengths (gas phase, 298.15 K, bond dissociation enthalpies in kJ/mol, ±2 kJ/mol)

CCCC=CCC(=O)O + OO (hydrogen peroxide) → CCCO (1-propanol) + O=C(O)CC=CO; broken C-C in CCCC=CCC(=O)O 423, O-O in OO (hydrogen peroxide) 210; formed C-O in CCCO (1-propanol) 393, C-O in O=C(O)CC=CO 469; ΔH 633 - 862 = -229 kJ/mol

CN(CN)C(=O)CN + Br (hydrogen bromide) → NCBr + CNC(=O)CN; broken C-N in CN(CN)C(=O)CN 356, Br-H in Br (hydrogen bromide) 365; formed C-Br in NCBr 285, N-H in CNC(=O)CN 453; ΔH 721 - 738 = -17 kJ/mol